**Calculated reaction energies (gas phase, 298.15 K, ±3 kJ/mol)**

reaction                                                                     type                                             heat of reaction (kJ/mol)  ΔG (kJ/mol)
C[Si](C)(C)CCBr + C = CCBr + C[Si](C)(C)C                                    exchange of groups with methane                  3                          2
C[Si](C)(C)CCBr + ClCl = C[Si](C)(CCl)CCBr + Cl                              chlorination of a saturated carbon               -106                       -103
Cc1ccc(C(Br)CC#N)cc1 + O[N+](=O)[O-] = Cc1ccc(C(Br)CC#N)cc1[N+](=O)[O-] + O  nitration of the aromatic ring with nitric acid  -116                       -105
Cc1ccc(C(Br)CC#N)cc1 + Cl = Cc1ccc(C(Cl)CC#N)cc1 + Br                        exchange of bromine for chlorine                 9                          9
Clc1ccc(CCBr)cc1 + ClCl = Clc1ccc(CCBr)c(Cl)c1 + Cl                          chlorination of the aromatic ring                -123                       -117
Clc1ccc(CCBr)cc1 + ClCl = Clc1ccc(CC(Cl)Br)cc1 + Cl                          chlorination of a saturated carbon               -111                       -106